# Conformers (computed, isolated molecules, atoms numbered as in the SMILES, hydrogens last, machine-learned potential, ±0.4 kJ/mol)

## CC#CCC(=O)C=C(O)O

conformer: shape, energy above the lowest (kJ/mol)
- 1: C3-C4-C5-O6 179°; C4-C5-C7-C8 -180°; C7-C8-O9-H17 0°; C7-C8-O10-H18 -180°; hydrogen bond O9-H···O6 1.45 Å, 0.00
- 2: C3-C4-C5-O6 0°; C4-C5-C7-C8 180°; C7-C8-O9-H17 180°; C7-C8-O10-H18 0°; hydrogen bond O10-H···O6 1.53 Å, 7.69
- 3: C3-C4-C5-O6 -29°; C4-C5-C7-C8 177°; C7-C8-O9-H17 0°; C7-C8-O10-H18 -180°; hydrogen bond O9-H···O6 1.50 Å, 8.20
- 4: C3-C4-C5-O6 -179°; C4-C5-C7-C8 180°; C7-C8-O9-H17 0°; C7-C8-O10-H18 0°; hydrogen bond O10-H···O6 1.52 Å, 8.36

## CC#CCC(=O)/C=C(\O)[SiH3]

- 1: C3-C4-C5-O6 156°; C4-C5-C7-C8 -178°; C7-C8-O9-H17 0°; hydrogen bond O9-H···O6 1.68 Å, 0.00
- 2: C3-C4-C5-O6 156°; C4-C5-C7-C8 -178°; C7-C8-O9-H17 0°; hydrogen bond O9-H···O6 1.68 Å, 0.01
- 3: C3-C4-C5-O6 0°; C4-C5-C7-C8 180°; C7-C8-O9-H17 0°; hydrogen bond O9-H···O6 1.69 Å, 4.49

## CC#CCC(=O)/C=C(/O)c1ccc(C#N)cc1

- 1: C3-C4-C5-O6 137°; C4-C5-C7-C8 -177°; C7-C8-O9-H24 -4°; C7-C8-C10-C11 -44°, 0.00
- 2: C3-C4-C5-O6 142°; C4-C5-C7-C8 -179°; C7-C8-O9-H24 5°; C7-C8-C10-C11 -139°, 0.90
- 3: C3-C4-C5-O6 130°; C4-C5-C7-C8 179°; C7-C8-O9-H24 170°; C7-C8-C10-C11 130°, 1.33
- 4: C3-C4-C5-O6 -132°; C4-C5-C7-C8 178°; C7-C8-O9-H24 -179°; C7-C8-C10-C11 90°, 3.66
- 5: C3-C4-C5-O6 2°; C4-C5-C7-C8 179°; C7-C8-O9-H24 179°; C7-C8-C10-C11 93°, 8.02

## CC#CCC(=O)/C=C/O

- 1: C3-C4-C5-O6 140°; C4-C5-C7-C8 -176°; C7-C8-O9-H17 0°, 0.00
- 2: C3-C4-C5-O6 139°; C4-C5-C7-C8 -176°; C7-C8-O9-H17 1°, 0.08
- 3: C3-C4-C5-O6 135°; C4-C5-C7-C8 -177°; C7-C8-O9-H17 0°, 0.11
- 4: C3-C4-C5-O6 117°; C4-C5-C7-C8 0°; C7-C8-O9-H17 0°, 0.97
- 5: C3-C4-C5-O6 137°; C4-C5-C7-C8 -177°; C7-C8-O9-H17 179°, 3.33

## CC#CCC(=O)/C=C\O

- 1: C3-C4-C5-O6 161°; C4-C5-C7-C8 -178°; C7-C8-O9-H17 0°; hydrogen bond O9-H···O6 1.68 Å, 0.00
- 2: C3-C4-C5-O6 159°; C4-C5-C7-C8 -177°; C7-C8-O9-H17 0°; hydrogen bond O9-H···O6 1.68 Å, 0.00
- 3: C3-C4-C5-O6 0°; C4-C5-C7-C8 -180°; C7-C8-O9-H17 0°; hydrogen bond O9-H···O6 1.70 Å, 4.80

## CC(=O)/C(O)=C/C(=O)CC=O

- 1: C1-C2-C4-O5 1°; C2-C4-O5-H15 -180°; C4-C6-C7-O8 0°; C6-C7-C9-C10 173°; C7-C9-C10-O11 129°; hydrogen bond O5-H···O8 1.69 Å, 0.00
- 2: C1-C2-C4-O5 1°; C2-C4-O5-H15 -180°; C4-C6-C7-O8 0°; C6-C7-C9-C10 166°; C7-C9-C10-O11 -135°; hydrogen bond O5-H···O8 1.68 Å, 0.20
- 3: C1-C2-C4-O5 -2°; C2-C4-O5-H15 179°; C4-C6-C7-O8 0°; C6-C7-C9-C10 -74°; C7-C9-C10-O11 -1°; hydrogen bond O5-H···O8 1.68 Å, 1.14